Conformers of CC(C)[C@H]1[C@H](/C=N/O)CCO[C@@H]2CCN[C@]21Cl (calculated, gas phase, atoms numbered as in the SMILES, hydrogens last, machine-learned potential, ±0.1 kcal/mol)

conformer	shape	ΔE (kcal/mol)
1	C1-C2-C4-C5 -70°; C4-C5-C6-N7 -22°; C6-N7-O8-H28 179°	0.00
2	C1-C2-C4-C5 70°; C4-C5-C6-N7 115°; C6-N7-O8-H28 -180°	0.90
3	C1-C2-C4-C5 155°; C4-C5-C6-N7 -85°; C6-N7-O8-H28 180°	2.09
4	C1-C2-C4-C5 75°; C4-C5-C6-N7 -154°; C6-N7-O8-H28 -178°	2.42
5	C1-C2-C4-C5 -56°; C4-C5-C6-N7 124°; C6-N7-O8-H28 180°	2.64